Computed conformers (isolated molecules, atoms numbered as in the SMILES, hydrogens last, ±0.004 eV)

**COC(=O)c1cnn([C@@H](C)[C@@]23CCCCC[C@@H]2CO3)c1C(F)(F)F**

conformer,shape,ΔE (eV)
1,C1-O2-C3-O4 0°; O2-C3-C5-C6 2°; N7-N8-C9-C10 -38°; N8-C9-C11-C12 166°; N8-C20-C21-F22 -122°,0.000
2,C1-O2-C3-O4 0°; O2-C3-C5-C6 13°; N7-N8-C9-C10 -51°; N8-C9-C11-C12 -74°; N8-C20-C21-F22 109°,0.016
3,C1-O2-C3-O4 3°; O2-C3-C5-C6 -158°; N7-N8-C9-C10 -69°; N8-C9-C11-C12 40°; N8-C20-C21-F22 -17°,0.055
4,C1-O2-C3-O4 1°; O2-C3-C5-C6 23°; N7-N8-C9-C10 -61°; N8-C9-C11-C12 34°; N8-C20-C21-F22 71°,0.070
5,C1-O2-C3-O4 0°; O2-C3-C5-C6 2°; N7-N8-C9-C10 -41°; N8-C9-C11-C12 166°; N8-C20-C21-F22 -3°,0.108

**COC(=O)c1cnn([C@@H](C)[C@]23CCCCC[C@@H]2CO3)c1C(F)(F)F**

conformer,shape,ΔE (eV)
1,C1-O2-C3-O4 0°; O2-C3-C5-C6 3°; N7-N8-C9-C10 -68°; N8-C9-C11-C12 151°; N8-C20-C21-F22 -122°,0.000
2,C1-O2-C3-O4 2°; O2-C3-C5-C6 -164°; N7-N8-C9-C10 -44°; N8-C9-C11-C12 -69°; N8-C20-C21-F22 -129°,0.018
3,C1-O2-C3-O4 2°; O2-C3-C5-C6 -166°; N7-N8-C9-C10 -45°; N8-C9-C11-C12 -72°; N8-C20-C21-F22 111°,0.036
4,C1-O2-C3-O4 1°; O2-C3-C5-C6 12°; N7-N8-C9-C10 -44°; N8-C9-C11-C12 -71°; N8-C20-C21-F22 -129°,0.038

**S[C@@H]1CCc2ccccc2S1**

conformer,shape,ΔE (eV)
1,H12-S1-C2-C3 61°,0.000
2,H12-S1-C2-C3 79°,0.030
3,H12-S1-C2-C3 178°,0.034
4,H12-S1-C2-C3 -179°,0.039
5,H12-S1-C2-C3 -56°,0.039

**O/N=C/N1C[C@@H](C(F)F)[C@@H]1B(O)O**

conformer,shape,ΔE (eV)
1,H14-O1-N2-C3 178°; N2-C3-N4-C5 20°; C5-C6-C7-F8 -66°; C6-C10-B11-O12 88°; C10-B11-O12-H21 6°,0.000
2,H14-O1-N2-C3 -175°; N2-C3-N4-C5 137°; C5-C6-C7-F8 -72°; C6-C10-B11-O12 -48°; C10-B11-O12-H21 -179°,0.041
3,H14-O1-N2-C3 178°; N2-C3-N4-C5 -18°; C5-C6-C7-F8 169°; C6-C10-B11-O12 -10°; C10-B11-O12-H21 -175°,0.097
4,H14-O1-N2-C3 179°; N2-C3-N4-C5 19°; C5-C6-C7-F8 -68°; C6-C10-B11-O12 37°; C10-B11-O12-H21 177°,0.101
5,H14-O1-N2-C3 -171°; N2-C3-N4-C5 140°; C5-C6-C7-F8 169°; C6-C10-B11-O12 129°; C10-B11-O12-H21 -177°,0.107